Calculated reaction thermochemistry (isolated molecules, 298.15 K, ±0.9 kcal/mol)

| reaction | type | reaction enthalpy (kcal/mol) | ΔG (kcal/mol) |
| --- | --- | --- | --- |
| CC(=O)Oc1cc2cccc(C(=O)O)c2[nH]1 + chlorine, ClCl -> CC(=O)Oc1cc2cc(Cl)cc(C(=O)O)c2[nH]1 + hydrogen chloride, Cl | chlorination of the aromatic ring | -28.6 | -28.1 |
| CC(=O)Oc1cc2cccc(C(=O)O)c2[nH]1 + chlorine, ClCl -> CC(=O)Oc1[nH]c2c(C(=O)O)cccc2c1Cl + hydrogen chloride, Cl | chlorination of the aromatic ring | -26.1 | -25.6 |
| CC(=O)Oc1cc2cccc(C(=O)O)c2[nH]1 + methylamine, CN -> CNC(=O)c1cccc2cc(OC(C)=O)[nH]c12 + water, O | condensation of the acid with methylamine | -6.4 | -5.8 |
| CC(=O)Oc1cc2cccc(C(=O)O)c2[nH]1 + chlorine, ClCl -> O=C(CCl)Oc1cc2cccc(C(=O)O)c2[nH]1 + hydrogen chloride, Cl | chlorination of a saturated carbon | -22.2 | -21.3 |
| CC(=O)Oc1cc2cccc(C(=O)O)c2[nH]1 + water, O -> acetic acid, CC(=O)O + O=C(O)c1cccc2cc(O)[nH]c12 | hydrolysis of the C(=O)-O bond | -2.4 | -3.9 |
| CC(=O)Oc1cc2cccc(C(=O)O)c2[nH]1 -> CC(=O)Oc1cc2ccccc2[nH]1 + carbon dioxide, O=C=O | loss of carbon dioxide | -0.1 | -11.2 |
| CC(=O)Oc1cc2cccc(C(=O)O)c2[nH]1 + nitric acid, O[N+](=O)[O-] -> CC(=O)Oc1[nH]c2c(C(=O)O)cccc2c1[N+](=O)[O-] + water, O | nitration of the aromatic ring with nitric acid | -29.6 | -27.6 |
| CC(=O)Oc1cc2cccc(C(=O)O)c2[nH]1 + methanol, CO -> COC(=O)c1cccc2cc(OC(C)=O)[nH]c12 + water, O | esterification with methanol | -4.9 | -3.7 |